Distorted molecules, calculated positions (Å) and forces (eV/Å, ±0.009). Atoms in the order of the SMILES, hydrogens last

COC[C@@H]1C=C[C@@H](C)C=C1:

Energy above the relaxed shape: 0.33 eV

atom x y z Fx Fy Fz
C1 -0.71 -0.24 3.93 -2.29 0.17 1.12
O2 -1.09 0.08 2.63 0.52 0.02 -0.46
C3 -0.44 -0.76 1.67 1.49 2.31 0.80
C4 -0.76 -0.25 0.30 -0.90 -1.50 -0.66
C5 -0.29 -1.29 -0.71 0.06 1.16 0.20
C6 0.50 -0.99 -1.72 0.76 -0.08 -0.62
C7 1.05 0.39 -2.00 1.08 -0.18 -0.04
C8 0.73 0.83 -3.42 0.00 0.88 -0.82
C9 0.60 1.38 -0.99 -0.69 1.19 1.06
C10 -0.23 1.09 0.03 0.29 0.63 -0.20
H11 -1.01 -1.29 4.18 0.24 0.38 -0.07
H12 -1.31 0.44 4.60 0.68 -0.74 -0.55
H13 0.32 -0.11 4.17 0.99 0.15 -0.19
H14 -0.76 -1.74 1.85 -0.49 -1.87 -0.02
H15 0.67 -0.69 1.83 -0.72 -0.19 -0.04
H16 -1.87 -0.23 0.27 0.33 0.11 -0.14
H17 -0.59 -2.30 -0.59 -0.43 -0.75 0.23
H18 0.84 -1.77 -2.42 -0.22 0.32 0.32
H19 2.17 0.36 -1.92 -0.54 -0.25 -0.11
H20 -0.38 0.87 -3.51 0.67 0.11 -0.20
H21 1.17 1.85 -3.65 -0.68 -1.27 0.37
H22 1.13 0.12 -4.18 -0.30 0.37 0.52
H23 0.95 2.43 -1.09 -0.23 -0.94 -0.09
H24 -0.59 1.84 0.74 0.41 0.00 -0.38

C#CCOC(=O)CC(=O)O:

Energy above the relaxed shape: 6.22 eV

atom x y z Fx Fy Fz
C1 -1.18 -3.25 0.76 -0.16 0.69 -2.77
C2 -1.49 -2.29 0.02 -0.85 0.34 2.35
C3 -2.08 -0.93 -0.30 5.60 -5.91 -7.18
O4 -0.81 -0.13 -0.85 -10.35 -7.56 -9.33
C5 -0.15 0.41 -0.11 8.08 7.91 12.32
O6 -0.36 0.46 1.18 1.31 0.11 -3.05
C7 1.08 1.13 -0.75 -0.56 2.26 0.38
C8 1.95 2.08 0.28 5.01 2.61 -20.25
O9 2.98 2.78 -0.48 -5.79 -3.11 4.43
O10 1.96 1.87 1.38 -1.50 -3.20 16.15
H11 -0.84 -4.29 0.72 -0.21 0.71 0.68
H12 -2.78 -1.03 -1.14 0.67 0.30 -0.09
H13 -2.46 -0.42 0.37 -3.05 4.49 6.82
H14 0.78 1.91 -1.58 0.38 -1.99 1.39
H15 1.65 0.28 -1.17 0.29 0.93 0.12
H16 1.19 1.24 1.81 1.14 1.42 -1.96

CSC/C=C\P(C)C:

Energy above the relaxed shape: 4.56 eV

atom x y z Fx Fy Fz
C1 -0.46 1.69 2.30 -0.74 -5.77 4.74
S2 1.24 1.53 2.72 1.88 -0.50 -0.46
C3 1.97 0.63 1.01 2.77 11.64 0.21
C4 1.46 -0.55 1.00 -5.74 -7.67 -5.13
C5 0.46 -0.94 -0.06 3.37 -3.99 5.39
P6 -0.33 -0.08 -1.27 1.04 4.72 -2.34
C7 -0.06 -0.99 -2.80 5.93 -0.61 4.32
C8 -2.01 -0.42 -1.07 -1.33 6.33 4.04
H9 -0.54 2.25 1.51 -0.91 3.54 -4.87
H10 -0.83 0.57 2.07 0.29 2.69 0.57
H11 -0.96 2.13 3.21 0.38 -0.66 -1.12
H12 3.07 0.84 1.11 -1.05 -0.75 0.35
H13 1.63 1.46 0.24 0.30 -2.09 1.15
H14 1.94 -1.27 1.62 -0.34 -0.89 0.36
H15 0.20 -2.08 -0.05 0.56 1.77 0.38
H16 -0.43 -0.57 -3.58 -3.01 2.66 -4.95
H17 -0.20 -1.98 -2.69 -1.30 -3.36 0.10
H18 1.06 -0.99 -2.99 -0.95 0.35 0.24
H19 -2.30 0.11 0.04 0.64 -1.36 -2.75
H20 -2.12 -1.37 -0.90 -1.54 -5.71 0.39
H21 -2.64 0.12 -1.74 -0.27 -0.33 -0.63